## Effects of one substituent, calculated (gas phase, 298.15 K, from a machine-learned potential, ±2 kJ/mol)

### Bond dissociation enthalpy

| substituent | molecule | product | bond dissociation enthalpy (kJ/mol) |
| --- | --- | --- | --- |
| 4-methylphenyl | COC(CCC#N)(OC)c1ccc(C)cc1 | CO[C](OC)c1ccc(C)cc1 + [CH2]CC#N | 343.1 |
| methylthio | COC(CCC#N)(OC)SC | CO[C](OC)SC + [CH2]CC#N | 357.7 |
| methylsulfinyl | COC(CCC#N)(OC)S(C)=O | CO[C](OC)S(C)=O + [CH2]CC#N | 362.6 |
| chloro | COC(Cl)(CCC#N)OC | CO[C](Cl)OC + [CH2]CC#N | 373.8 |
| trifluoromethoxy | COC(CCC#N)(OC)OC(F)(F)F | CO[C](OC)OC(F)(F)F + [CH2]CC#N | 375.5 |

| substituent | molecule | product | bond dissociation enthalpy (kJ/mol) |
| --- | --- | --- | --- |
| carbamoyl | C=Cc1cccc(S(=O)(=O)NCC(N)=O)c1 | C=Cc1[c]c(S(=O)(=O)NCC(N)=O)ccc1 + [H] | 474.0 |
| methylsulfonyl | C=Cc1cccc(S(=O)(=O)NCS(C)(=O)=O)c1 | C=Cc1[c]c(S(=O)(=O)NCS(C)(=O)=O)ccc1 + [H] | 475.3 |
| methoxy | C=Cc1cccc(S(=O)(=O)NCOC)c1 | C=Cc1[c]c(S(=O)(=O)NCOC)ccc1 + [H] | 475.6 |
| bromo | C=Cc1cccc(S(=O)(=O)NCBr)c1 | C=Cc1[c]c(S(=O)(=O)NCBr)ccc1 + [H] | 476.1 |
| hydroxymethyl | C=Cc1cccc(S(=O)(=O)NCCO)c1 | C=Cc1[c]c(S(=O)(=O)NCCO)ccc1 + [H] | 476.9 |

### Deprotonation enthalpy

| substituent | molecule | product | deprotonation enthalpy (kJ/mol) |
| --- | --- | --- | --- |
| nitro | CC(C)(C)CNC(=O)C[N+](=O)[O-] | CC(C)(C)C[N-]C(=O)C[N+](=O)[O-] | 1443.4 |
| carbamoyl | CC(C)(C)CNC(=O)CC(N)=O | CC(C)(C)C[N-]C(=O)CC(N)=O | 1450.4 |
| vinyl | C=CCC(=O)NCC(C)(C)C | C=CCC(=O)[N-]CC(C)(C)C | 1489.7 |
| ethyl | CCCC(=O)NCC(C)(C)C | CCCC(=O)[N-]CC(C)(C)C | 1498.5 |
| dimethylamino | CN(C)CC(=O)NCC(C)(C)C | CN(C)CC(=O)[N-]CC(C)(C)C | 1501.9 |